Computed torsional energies (gas phase, the rest relaxed at each angle, atoms numbered as in the SMILES, hydrogens last, from a machine-learned potential, ±0.4 kJ/mol)

O=C1C[C@@H]1c1ccccc1

C3-C4-C5-C6 angle (degrees): torsional energy (kJ/mol)
0: 2
30: 1
60: 1
90: 0
120: 0
150: 1
180: 2
210: 1
240: 1
270: 0
300: 0
330: 1

NC[C@@H]1CCN1

N1-C2-C3-C4 angle (degrees): torsional energy (kJ/mol)
0: 19
30: 5
60: 0
90: 15
120: 15
150: 2
180: 2
210: 14
240: 17
270: 7
300: 4
330: 16

CC=C=COC

C3-C4-O5-C6 angle (degrees): torsional energy (kJ/mol)
0: 0
30: 7
60: 19
90: 22
120: 18
150: 15
180: 15
210: 15
240: 18
270: 22
300: 19
330: 7

N#C/C=C/C(F)(F)F

C3-C4-C5-F6 angle (degrees): torsional energy (kJ/mol)
0: 0
30: 3
60: 8
90: 4
120: 0
150: 3
180: 8
210: 3
240: 0
270: 4
300: 8
330: 3

C=C(C)/C=C/Br

C1-C2-C4-C5 angle (degrees): torsional energy (kJ/mol)
0: 16
30: 13
60: 14
90: 23
120: 22
150: 8
180: 0
210: 8
240: 22
270: 23
300: 14
330: 13